**Bond strengths, computed (isolated molecules, 298.15 K, ±2 kJ/mol)**

C#Cc1cccc(NCC(C)(C)C)c1:

bond  radicals formed                    bond dissociation enthalpy (kJ/mol)
C-N   C#Cc1cccc([NH])c1 + [CH2]C(C)(C)C  311.0
C-C   C#Cc1cccc(N[CH2])c1 + C[C](C)C     327.0
C-C   C#Cc1cccc(NC[C](C)C)c1 + [CH3]     364.2
N-H   C#Cc1cccc([N]CC(C)(C)C)c1 + [H]    366.0
C-H   C#Cc1cccc(N[CH]C(C)(C)C)c1 + [H]   382.4
C-N   C#Cc1c[c]ccc1 + CC(C)(C)C[NH]      417.8
C-H   C#Cc1cccc(NCC([CH2])(C)C)c1 + [H]  424.1
C-H   C#Cc1cc[c]c(NCC(C)(C)C)c1 + [H]    470.9
C-H   C#Cc1c[c]cc(NCC(C)(C)C)c1 + [H]    471.1
C-H   C#Cc1[c]c(NCC(C)(C)C)ccc1 + [H]    474.6
C-H   C#Cc1[c]ccc(NCC(C)(C)C)c1 + [H]    480.8
C-H   [C]#Cc1cccc(NCC(C)(C)C)c1 + [H]    542.6
C-C   [C]#C + CC(C)(C)CNc1c[c]ccc1       584.2

C#Cc1cccc(NCC(F)(F)F)c1:

bond  radicals formed                    bond dissociation enthalpy (kJ/mol)
C-N   C#Cc1cccc([NH])c1 + [CH2]C(F)(F)F  310.5
N-H   C#Cc1cccc([N]CC(F)(F)F)c1 + [H]    369.1
C-C   C#Cc1cccc(N[CH2])c1 + F[C](F)F     375.5
C-H   C#Cc1cccc(N[CH]C(F)(F)F)c1 + [H]   377.8
C-N   C#Cc1c[c]ccc1 + [NH]CC(F)(F)F      421.8
C-H   C#Cc1cc[c]c(NCC(F)(F)F)c1 + [H]    470.1
C-H   C#Cc1c[c]cc(NCC(F)(F)F)c1 + [H]    472.3
C-H   C#Cc1[c]c(NCC(F)(F)F)ccc1 + [H]    474.2
C-H   C#Cc1[c]ccc(NCC(F)(F)F)c1 + [H]    481.5
C-F   C#Cc1cccc(NC[C](F)F)c1 + [F]       530.6
C-H   [C]#Cc1cccc(NCC(F)(F)F)c1 + [H]    545.9
C-C   [C]#C + FC(F)(F)CNc1c[c]ccc1       584.2

C#Cc1cccc(NCC(N)=O)c1:

bond  radicals formed                  bond dissociation enthalpy (kJ/mol)
C-N   C#Cc1cccc([NH])c1 + [CH2]C(N)=O  301.7
C-C   C#Cc1cccc(N[CH2])c1 + N[C]=O     334.9
C-H   C#Cc1cccc(N[CH]C(N)=O)c1 + [H]   339.2
N-H   C#Cc1cccc([N]CC(N)=O)c1 + [H]    378.0
C-N   C#Cc1c[c]ccc1 + [NH]CC(N)=O      419.7
C-N   C#Cc1cccc(NC[C]=O)c1 + [NH2]     425.7
C-H   C#Cc1c[c]cc(NCC(N)=O)c1 + [H]    472.5
C-H   C#Cc1cc[c]c(NCC(N)=O)c1 + [H]    475.1
N-H   C#Cc1cccc(NCC([NH])=O)c1 + [H]   477.6
C-H   C#Cc1[c]c(NCC(N)=O)ccc1 + [H]    478.9
C-H   C#Cc1[c]ccc(NCC(N)=O)c1 + [H]    481.2
C-H   [C]#Cc1cccc(NCC(N)=O)c1 + [H]    547.3
C-C   [C]#C + NC(=O)CNc1c[c]ccc1       584.2